Computed conformers of C=C(C)[C@@H](CS)CC=O (isolated molecules, atoms numbered as in the SMILES, hydrogens last, from a machine-learned potential, ±0.1 kcal/mol)

conformer  shape                                                                                       relative energy (kcal/mol)
1          C1-C2-C4-C5 110°; C2-C4-C5-S6 -171°; C4-C5-S6-H18 -78°; C2-C4-C7-C8 54°; C4-C7-C8-O9 -124°  0.00
2          C1-C2-C4-C5 118°; C2-C4-C5-S6 -65°; C4-C5-S6-H18 53°; C2-C4-C7-C8 165°; C4-C7-C8-O9 114°    0.04
3          C1-C2-C4-C5 -74°; C2-C4-C5-S6 -169°; C4-C5-S6-H18 -178°; C2-C4-C7-C8 65°; C4-C7-C8-O9 7°    0.71
4          C1-C2-C4-C5 135°; C2-C4-C5-S6 -56°; C4-C5-S6-H18 -52°; C2-C4-C7-C8 78°; C4-C7-C8-O9 15°     0.76
5          C1-C2-C4-C5 131°; C2-C4-C5-S6 -56°; C4-C5-S6-H18 -57°; C2-C4-C7-C8 168°; C4-C7-C8-O9 121°   1.03